Geometry and vibrations, calculated (isolated molecules, Å, at the energy minimum):

**OB(O)[C@H](O)[C@@H](O)COC(F)(F)F, C4H8BF3O5**

Vibrational wavenumbers, cm⁻¹: 19, 43, 64, 78, 88, 141, 157, 224, 236, 260, 304, 380, 413, 442, 448, 464, 473, 517, 554, 606, 622, 628, 687, 700, 748, 825, 889, 917, 967, 1021, 1052, 1066, 1092, 1131, 1140, 1192, 1201, 1240, 1270, 1277, 1303, 1313, 1366, 1405, 1410, 1419, 1460, 1463, 1518, 3042, 3050, 3074, 3142, 3779, 3806, 3830, 3859
Zero-point energy: 94.1 kcal/mol
Entropy at 298.15 K (vibrations below 60 cm^-1 counted as 60): 487.3 J/(mol K)
Rotational constants (GHz): 1.976, 0.308, 0.297

21
OB(O)[C@H](O)[C@@H](O)COC(F)(F)F C4H8BF3O5
O 0.011 1.876 3.261
H -1.328 -1.524 0.319
H 1.113 0.042 -1.655
C 0.170 -0.281 0.253
O -0.688 1.965 0.566
B 0.657 1.018 2.435
C 0.409 1.088 0.865
C -0.430 -1.686 -3.006
F -1.444 -0.931 -3.440
C 0.135 -0.223 -1.256
H 1.637 0.167 3.873
H -0.618 0.485 -1.598
O -1.085 -0.709 0.765
H 1.289 1.528 0.388
O 1.547 0.114 2.919
O -0.216 -1.552 -1.692
H 0.966 -0.960 0.573
F 0.639 -1.347 -3.733
H -0.561 2.449 2.740
H -1.483 1.432 0.675
F -0.719 -2.951 -3.253

**OB(O)[C@H](O)[C@H](O)Cc1ccccc1, C9H13BO4**

Vibrational wavenumbers, cm⁻¹: 37, 45, 57, 78, 93, 166, 215, 250, 280, 322, 339, 354, 372, 386, 414, 463, 475, 513, 536, 571, 596, 629, 662, 716, 750, 768, 801, 858, 864, 878, 935, 991, 1008, 1016, 1018, 1020, 1050, 1056, 1090, 1102, 1107, 1140, 1172, 1185, 1199, 1232, 1242, 1275, 1298, 1330, 1338, 1357, 1362, 1384, 1418, 1456, 1467, 1485, 1488, 1532, 1631, 1654, 2962, 3007, 3053, 3117, 3171, 3172, 3187, 3196, 3208, 3720, 3799, 3826, 3862
Zero-point energy: 138.4 kcal/mol
Entropy at 298.15 K (vibrations below 60 cm^-1 counted as 60): 486.9 J/(mol K)
Rotational constants (GHz): 1.696, 0.308, 0.290

27
OB(O)[C@H](O)[C@H](O)Cc1ccccc1 C9H13BO4
H 3.697 -1.279 0.286
H -0.971 -1.075 2.172
B 2.692 -1.270 -1.891
C 0.505 0.700 0.754
H -1.318 2.540 -0.084
C -1.584 -0.292 1.745
H 2.622 0.726 -0.972
H 1.160 -0.823 -2.938
C -3.753 0.698 1.391
C -3.160 1.721 0.662
H -4.823 0.686 1.539
H -3.767 2.511 0.242
H 3.981 -2.600 -2.485
C -2.960 -0.309 1.934
C 0.839 -0.249 -0.391
H -0.722 0.314 -1.425
C -0.975 0.730 1.013
O 3.007 -0.653 0.519
H 0.867 1.695 0.489
H 1.049 0.366 1.637
C 2.334 -0.297 -0.687
H -3.414 -1.105 2.507
O 1.953 -1.370 -3.019
O 3.816 -2.027 -1.733
C -1.779 1.735 0.474
O 0.214 0.180 -1.605
H 0.490 -1.255 -0.132

**OB(O)[C@H](O)[C@@H](O)Cc1ccccc1, C9H13BO4**

Vibrational wavenumbers, cm⁻¹: 30, 39, 52, 78, 89, 135, 234, 254, 271, 313, 336, 348, 374, 412, 454, 468, 482, 519, 542, 578, 598, 629, 662, 699, 714, 768, 819, 847, 863, 878, 934, 990, 1007, 1017, 1018, 1023, 1046, 1051, 1079, 1092, 1102, 1119, 1169, 1176, 1199, 1230, 1235, 1253, 1306, 1332, 1335, 1352, 1361, 1386, 1431, 1451, 1460, 1486, 1490, 1533, 1631, 1653, 2983, 3002, 3055, 3117, 3169, 3174, 3187, 3196, 3208, 3785, 3799, 3812, 3849
Zero-point energy: 138.3 kcal/mol
Entropy at 298.15 K (vibrations below 60 cm^-1 counted as 60): 487.9 J/(mol K)
Rotational constants (GHz): 1.502, 0.328, 0.298

27
OB(O)[C@H](O)[C@@H](O)Cc1ccccc1 C9H13BO4
O 0.491 -3.118 1.594
O 1.628 -0.902 0.712
H 1.133 4.946 -0.376
C 0.221 -0.990 0.488
H 0.402 -2.875 -0.463
H -1.576 1.721 0.403
C -0.312 3.426 0.093
H 2.009 1.007 -1.815
H -0.969 4.101 0.624
H 2.621 3.390 -1.598
H 0.357 -0.734 -1.627
H 1.866 0.027 0.774
H -1.240 -0.394 -0.962
H 1.362 -2.730 1.719
C 0.869 3.902 -0.469
H -0.304 -0.540 1.340
C -0.172 -0.265 -0.795
O -2.105 -3.608 1.480
C 0.178 1.196 -0.718
H -3.343 -2.760 -0.403
C 1.704 3.028 -1.154
C -0.076 -2.481 0.444
H -1.386 -3.811 2.090
O -2.447 -2.444 -0.536
C 1.359 1.684 -1.276
B -1.619 -2.860 0.461
C -0.652 2.085 -0.031

**OB(O)[C@H](O)[C@H](O)Cc1ccncc1, C8H12BNO4**

Vibrational wavenumbers, cm⁻¹: 33, 44, 50, 83, 88, 121, 197, 250, 263, 328, 340, 345, 387, 392, 428, 448, 482, 519, 560, 587, 617, 677, 678, 714, 758, 804, 833, 863, 886, 892, 945, 983, 1006, 1008, 1022, 1053, 1070, 1081, 1091, 1108, 1113, 1190, 1214, 1237, 1246, 1247, 1278, 1300, 1323, 1352, 1369, 1390, 1427, 1446, 1459, 1464, 1489, 1531, 1608, 1647, 2996, 3027, 3050, 3111, 3170, 3171, 3187, 3190, 3803, 3811, 3811, 3854
Zero-point energy: 130.9 kcal/mol
Entropy at 298.15 K (vibrations below 60 cm^-1 counted as 60): 488.3 J/(mol K)
Rotational constants (GHz): 1.485, 0.342, 0.308

26
OB(O)[C@H](O)[C@H](O)Cc1ccncc1 C8H12BNO4
H 0.981 1.192 -0.128
H -3.577 0.098 2.722
H 1.662 0.281 -2.634
H 3.992 -0.611 -0.832
H 2.794 -2.963 1.245
B 2.572 -1.734 -0.235
N -3.544 1.720 1.460
H 1.381 -1.964 -2.069
O 2.278 -0.098 -2.000
C -1.541 2.007 0.159
C -0.963 0.867 0.711
O -0.453 -0.210 -1.949
O 2.113 -2.674 0.634
H -1.002 2.600 -0.568
C -2.983 0.628 1.989
H -3.280 3.271 0.140
C -1.718 0.166 1.651
C -2.819 2.387 0.560
O 3.848 -1.285 -0.159
H 0.911 -0.060 1.120
C 0.249 -0.704 -0.812
H -0.272 -1.571 -0.393
C 1.594 -1.168 -1.344
C 0.382 0.372 0.269
H -1.324 -0.727 2.118
H -1.282 0.177 -1.655